Computed conformers of CCOC(=O)c1c(C=O)cccc1NO (gas phase, atoms numbered as in the SMILES, hydrogens last, ±0.4 kJ/mol):

conformer: shape | relative energy (kJ/mol)
1: C1-C2-O3-C4 180°; C2-O3-C4-O5 3°; O3-C4-C6-C7 34°; C6-C7-C8-O9 -160°; C12-C13-N14-O15 23°; hydrogen bond N14-H···O5 2.03 Å | 0.00
2: C1-C2-O3-C4 -84°; C2-O3-C4-O5 1°; O3-C4-C6-C7 34°; C6-C7-C8-O9 -161°; C12-C13-N14-O15 22°; hydrogen bond N14-H···O5 2.02 Å | 0.94
3: C1-C2-O3-C4 180°; C2-O3-C4-O5 2°; O3-C4-C6-C7 -140°; C6-C7-C8-O9 -168°; C12-C13-N14-O15 20° | 6.00
4: C1-C2-O3-C4 -82°; C2-O3-C4-O5 1°; O3-C4-C6-C7 -139°; C6-C7-C8-O9 -169°; C12-C13-N14-O15 20° | 6.61
5: C1-C2-O3-C4 179°; C2-O3-C4-O5 -4°; O3-C4-C6-C7 -119°; C6-C7-C8-O9 16°; C12-C13-N14-O15 20° | 10.28